Computed heats of reaction (gas phase, 298.15 K, ±0.5 to 1.2 kcal/mol)

reaction	type	ΔH (kcal/mol)
CC(C)(C)c1cnccc1F + O[N+](=O)[O-] → CC(C)(C)c1cncc([N+](=O)[O-])c1F + O	nitration of the aromatic ring with nitric acid	-21.7
CC(C)(C)c1cnccc1F + ClCl → CC(C)(CCl)c1cnccc1F + Cl	chlorination of a saturated carbon	-28.4
CC(=O)NC1CN([N+](=O)[O-])CCO1 + ClCl → CC(=O)NC1OCCN([N+](=O)[O-])C1Cl + Cl	chlorination of a saturated carbon	-28.5
CC(=O)NC1CN([N+](=O)[O-])CCO1 + ClCl → CC(=O)NC1(Cl)CN([N+](=O)[O-])CCO1 + Cl	chlorination of a saturated carbon	-30.3
NCCc1ccccc1 + O[N+](=O)[O-] → NCCc1cccc([N+](=O)[O-])c1 + O	nitration of the aromatic ring with nitric acid	-30.9
NCCc1ccccc1 + C → CCc1ccccc1 + CN	exchange of groups with methane	5.5
O=C(O)C1CCC(S(=O)(=O)c2ccnnc2)N1 + ClCl → O=C(O)C1CCC(S(=O)(=O)c2cnncc2Cl)N1 + Cl	chlorination of the aromatic ring	-22.3
O=C(O)C1CCC(S(=O)(=O)c2ccnnc2)N1 + ClCl → O=C(O)C1CCC(S(=O)(=O)c2cnnc(Cl)c2)N1 + Cl	chlorination of the aromatic ring	-28.2
N=C(CCF)B(O)O + ClCl → N=C(CC(F)Cl)B(O)O + Cl	chlorination of a saturated carbon	-30.8
N=C(CCF)B(O)O + C → CC(=N)B(O)O + CCF	exchange of groups with methane	1.5
CC(C)(C)C1(CCCc2cnccn2)CCCNCC1 + O[N+](=O)[O-] → CC(C)(C)C1(CCCc2cncc([N+](=O)[O-])n2)CCCNCC1 + O	nitration of the aromatic ring with nitric acid	-25.7
COc1cccc(C(=O)NCC(N)=O)c1 + C → COc1cccc(C)c1 + NC(=O)CNC=O	exchange of groups with methane	9.5
COc1cccc(C(=O)NCC(N)=O)c1 + ClCl → COc1cc(Cl)cc(C(=O)NCC(N)=O)c1 + Cl	chlorination of the aromatic ring	-28.5
COC(=O)COC(=O)O + CO → COC(=O)COC(=O)OC + O	esterification with methanol	-4.9
COC(=O)COC(=O)O + C → COC(=O)O + COC(C)=O	exchange of groups with methane	1.2
C#CCC=CCOC + [H][H] → C=CCC=CCOC	hydrogenation of the C#C bond to C=C	-40.1
C#CCC=CCOC + Br → C#CCC(Br)CCOC	addition of hydrogen bromide to the C=C bond	-18.7
CN=NC[N+](=O)[O-] + ClCl → O=[N+]([O-])CN=NCCl + Cl	chlorination of a saturated carbon	-25.1
CN=NC[N+](=O)[O-] + ClCl → CN=NC(Cl)[N+](=O)[O-] + Cl	chlorination of a saturated carbon	-24.2